# Computed geometry and vibrations (gas phase, Å, at the energy minimum)

## NC(=O)[C@@H]1[C@@H]2CCC[C@@H](CO)[C@H]2CO[C@@H]1COc1ccc[nH]1, C16H24N2O4

46
NC(=O)[C@@H]1[C@@H]2CCC[C@@H](CO)[C@H]2CO[C@@H]1COc1ccc[nH]1 C16H24N2O4
N -1.9160 1.2216 -0.7322
C -1.7435 0.0042 -0.1612
O -2.6956 -0.7073 0.1367
C -0.3112 -0.4309 0.1059
C 0.4023 0.3778 1.2106
C -0.4808 0.5527 2.4593
C -0.0952 1.7930 3.2724
C 1.4058 2.0221 3.2028
C 1.8395 2.4032 1.7793
C 3.3295 2.1517 1.6078
O 3.5843 0.7517 1.6802
C 0.9325 1.7299 0.7160
C 1.6275 1.5810 -0.6314
O 0.7902 0.9269 -1.5820
C 0.5334 -0.4091 -1.1694
C -0.1183 -1.1232 -2.3359
O -0.3056 -2.4788 -1.9358
C -1.4093 -3.0774 -2.4596
C -1.5421 -3.9267 -3.5270
C -2.9218 -4.2783 -3.5880
C -3.5624 -3.6275 -2.5630
N -2.6298 -2.8948 -1.8742
H -1.1331 1.6334 -1.2146
H -2.8499 1.4469 -1.0296
H -0.3983 -1.4651 0.4377
H 1.2807 -0.2142 1.4816
H -0.3864 -0.3400 3.0801
H -1.5323 0.6183 2.1766
H -0.6123 2.6727 2.8805
H -0.4224 1.6763 4.3052
H 1.7196 2.8051 3.8950
H 1.9222 1.1068 3.4997
H 1.7148 3.4848 1.6637
H 3.6855 2.5528 0.6547
H 3.8596 2.6759 2.4087
H 4.5322 0.6162 1.7131
H 0.0721 2.3882 0.5658
H 2.5469 0.9994 -0.5222
H 1.8717 2.5521 -1.0613
H 1.4870 -0.9041 -0.9474
H 0.5272 -1.0730 -3.2143
H -1.0782 -0.6650 -2.5833
H -0.7453 -4.2579 -4.1688
H -3.3862 -4.9365 -4.3009
H -4.5947 -3.6281 -2.2643
H -2.7942 -2.3070 -1.0672

Harmonic vibrations (cm^-1): 30, 44, 55, 67, 79, 104, 108, 128, 144, 160, 184, 206, 213, 230, 253, 281, 302, 316, 338, 350, 377, 406, 415, 430, 449, 477, 495, 520, 539, 550, 607, 613, 650, 661, 671, 684, 711, 723, 750, 762, 794, 803, 828, 847, 868, 886, 892, 904, 923, 946, 964, 979, 999, 1002, 1024, 1036, 1052, 1063, 1079, 1086, 1103, 1120, 1121, 1130, 1142, 1147, 1148, 1151, 1168, 1174, 1205, 1214, 1239, 1253, 1273, 1278, 1284, 1292, 1300, 1305, 1317, 1333, 1342, 1346, 1353, 1362, 1368, 1372, 1379, 1391, 1402, 1412, 1421, 1429, 1434, 1450, 1452, 1485, 1494, 1505, 1512, 1513, 1516, 1528, 1534, 1623, 1632, 1731, 2999, 3004, 3015, 3026, 3029, 3033, 3038, 3038, 3042, 3046, 3047, 3082, 3084, 3091, 3093, 3095, 3099, 3249, 3265, 3278, 3534, 3545, 3687, 3857
Zero-point energy: 250.2 kcal/mol
Entropy at 298.15 K (vibrations below 60 cm^-1 counted as 60): 608.0 J/(mol K)
Rotational constants (GHz): 0.651, 0.154, 0.140

## NC(=O)[C@@H]1[C@@H]2CCC[C@@H](CO)[C@H]2CO[C@H]1COc1ccc[nH]1, C16H24N2O4

46
NC(=O)[C@@H]1[C@@H]2CCC[C@@H](CO)[C@H]2CO[C@H]1COc1ccc[nH]1 C16H24N2O4
N -1.8566 2.7744 -0.4848
C -2.0609 1.4323 -0.4953
O -3.0066 0.9247 -1.0745
C -1.0211 0.6216 0.2527
C -0.0714 -0.1085 -0.7095
C 0.6475 0.8067 -1.6929
C 1.6473 0.0087 -2.5282
C 0.9906 -1.1852 -3.2220
C 0.2205 -2.0773 -2.2434
C 1.1606 -2.8680 -1.3380
O 1.9372 -3.8102 -2.0689
C -0.7929 -1.2231 -1.4706
C -1.6900 -2.0119 -0.5058
O -1.3527 -1.7450 0.8495
C -1.6936 -0.4143 1.1915
C -1.2999 -0.2223 2.6398
O 0.1154 -0.1288 2.7950
C 0.6136 1.1011 3.0403
C 0.0684 2.3441 3.2638
C 1.1738 3.2345 3.4524
C 2.3266 2.5107 3.3333
N 1.9692 1.2028 3.0756
H -2.4968 3.3621 -0.9869
H -1.0886 3.1842 0.0109
H -0.4142 1.3056 0.8467
H 0.6765 -0.5679 -0.0576
H 1.1601 1.6104 -1.1571
H -0.0876 1.2779 -2.3532
H 2.1113 0.6548 -3.2748
H 2.4548 -0.3394 -1.8795
H 0.2914 -0.8146 -3.9767
H 1.7445 -1.7768 -3.7420
H -0.3473 -2.8161 -2.8237
H 1.8875 -2.2166 -0.8583
H 0.6009 -3.3648 -0.5412
H 1.3381 -4.4565 -2.4468
H -1.4408 -0.7464 -2.2111
H -1.5764 -3.0871 -0.6370
H -2.7379 -1.7478 -0.6715
H -2.7832 -0.3065 1.1179
H -1.6160 -1.0947 3.2080
H -1.7850 0.6622 3.0497
H -0.9747 2.6000 3.3035
H 1.1124 4.2881 3.6605
H 3.3583 2.7987 3.4109
H 2.5879 0.4242 2.9494

Harmonic vibrations (cm^-1): 5, 21, 40, 48, 53, 71, 81, 119, 132, 163, 182, 201, 203, 225, 258, 274, 275, 292, 313, 316, 337, 362, 388, 415, 427, 453, 474, 498, 526, 571, 594, 615, 623, 645, 650, 667, 696, 704, 715, 740, 784, 795, 845, 858, 862, 881, 887, 894, 904, 925, 958, 983, 992, 997, 1025, 1043, 1048, 1057, 1070, 1077, 1094, 1101, 1105, 1114, 1119, 1127, 1136, 1141, 1150, 1169, 1184, 1218, 1250, 1263, 1272, 1284, 1288, 1298, 1302, 1314, 1323, 1330, 1339, 1344, 1366, 1376, 1379, 1391, 1392, 1393, 1398, 1406, 1413, 1426, 1428, 1435, 1460, 1488, 1492, 1494, 1501, 1502, 1509, 1526, 1540, 1623, 1628, 1752, 2984, 2994, 3011, 3025, 3027, 3031, 3034, 3036, 3045, 3061, 3073, 3076, 3079, 3090, 3098, 3114, 3134, 3252, 3267, 3284, 3601, 3688, 3743, 3841
Zero-point energy: 249.4 kcal/mol
Entropy at 298.15 K (vibrations below 60 cm^-1 counted as 60): 625.3 J/(mol K)
Rotational constants (GHz): 0.392, 0.202, 0.183

## NC(=O)[C@@H]1[C@H]2CCC[C@@H](CO)[C@H]2CO[C@@H]1COc1ccc[nH]1, C16H24N2O4

46
NC(=O)[C@@H]1[C@H]2CCC[C@@H](CO)[C@H]2CO[C@@H]1COc1ccc[nH]1 C16H24N2O4
N -0.1663 -2.9872 1.5827
C 0.9018 -2.6632 0.8126
O 1.9198 -3.3326 0.7867
C 0.7905 -1.3871 -0.0150
C 1.3886 -0.1996 0.7705
C 1.8437 0.9126 -0.1770
C 2.4157 2.0975 0.5904
C 1.3975 2.6345 1.5877
C 0.9441 1.5414 2.5533
C -0.0375 2.1135 3.5674
O -0.5722 1.1399 4.4515
C 0.3943 0.3041 1.8300
C -0.9896 0.5178 1.2252
O -1.4562 -0.6694 0.5889
C -0.6148 -1.0317 -0.4998
C -1.2976 -2.1482 -1.2651
O -2.3469 -1.6572 -2.0884
C -1.9266 -1.0424 -3.2151
C -0.7032 -0.8953 -3.8227
C -0.9414 -0.1426 -5.0162
C -2.2778 0.1357 -5.0810
N -2.8729 -0.4182 -3.9660
H -0.9542 -2.3642 1.6478
H -0.0832 -3.7844 2.1870
H 1.4235 -1.5674 -0.8865
H 2.2801 -0.5656 1.2905
H 1.0103 1.2595 -0.7936
H 2.5900 0.5064 -0.8623
H 3.3138 1.7807 1.1287
H 2.7201 2.8832 -0.1018
H 0.5333 3.0333 1.0476
H 1.8224 3.4661 2.1541
H 1.8339 1.2075 3.1042
H -0.8971 2.5490 3.0577
H 0.4476 2.9197 4.1259
H 0.1420 0.8083 4.9991
H 0.2729 -0.4811 2.5793
H -0.9966 1.3362 0.4965
H -1.7170 0.7381 2.0028
H -0.5327 -0.1740 -1.1767
H -1.7674 -2.8442 -0.5767
H -0.5708 -2.6917 -1.8741
H 0.2413 -1.2728 -3.4746
H -0.2021 0.1531 -5.7394
H -2.8575 0.6700 -5.8104
H -3.8454 -0.3880 -3.7257

Harmonic vibrations (cm^-1): 18, 28, 44, 48, 69, 85, 102, 130, 138, 172, 179, 205, 234, 245, 270, 280, 303, 314, 323, 333, 363, 380, 386, 423, 441, 452, 481, 498, 520, 566, 578, 595, 610, 624, 645, 666, 689, 704, 747, 748, 775, 810, 839, 857, 859, 883, 892, 906, 921, 945, 966, 978, 999, 1013, 1017, 1027, 1047, 1060, 1077, 1081, 1090, 1107, 1111, 1121, 1126, 1139, 1143, 1144, 1159, 1181, 1189, 1207, 1244, 1264, 1269, 1279, 1291, 1302, 1303, 1318, 1325, 1332, 1339, 1356, 1359, 1372, 1382, 1384, 1389, 1396, 1400, 1404, 1418, 1422, 1428, 1436, 1439, 1491, 1494, 1495, 1503, 1508, 1514, 1523, 1539, 1618, 1625, 1751, 2978, 3004, 3016, 3018, 3019, 3021, 3024, 3034, 3044, 3056, 3061, 3066, 3076, 3084, 3089, 3122, 3146, 3252, 3265, 3284, 3552, 3691, 3710, 3840
Zero-point energy: 249.7 kcal/mol
Entropy at 298.15 K (vibrations below 60 cm^-1 counted as 60): 615.7 J/(mol K)
Rotational constants (GHz): 0.413, 0.173, 0.156